Conformers, calculated (isolated molecules, atoms numbered as in the SMILES, hydrogens last, from a machine-learned potential, ±0.4 kJ/mol)

O=[N+]([O-])OC/C=C/CCl

conformer,shape,ΔE (kJ/mol)
1,O1-N2-O4-C5 8°; N2-O4-C5-C6 77°; O4-C5-C6-C7 -121°; C6-C7-C8-Cl9 116°,0.00
2,O1-N2-O4-C5 -2°; N2-O4-C5-C6 -77°; O4-C5-C6-C7 -113°; C6-C7-C8-Cl9 118°,1.24
3,O1-N2-O4-C5 172°; N2-O4-C5-C6 -78°; O4-C5-C6-C7 116°; C6-C7-C8-Cl9 -2°,1.34
4,O1-N2-O4-C5 2°; N2-O4-C5-C6 177°; O4-C5-C6-C7 120°; C6-C7-C8-Cl9 -117°,1.38
5,O1-N2-O4-C5 2°; N2-O4-C5-C6 176°; O4-C5-C6-C7 122°; C6-C7-C8-Cl9 121°,2.26

O=[N+]([O-])OC/C=C\CCl

conformer,shape,ΔE (kJ/mol)
1,O1-N2-O4-C5 9°; N2-O4-C5-C6 78°; O4-C5-C6-C7 -120°; C6-C7-C8-Cl9 -111°,0.00
2,O1-N2-O4-C5 9°; N2-O4-C5-C6 78°; O4-C5-C6-C7 -120°; C6-C7-C8-Cl9 126°,2.86
3,O1-N2-O4-C5 7°; N2-O4-C5-C6 69°; O4-C5-C6-C7 68°; C6-C7-C8-Cl9 117°,3.33
4,O1-N2-O4-C5 6°; N2-O4-C5-C6 70°; O4-C5-C6-C7 64°; C6-C7-C8-Cl9 119°,3.33
5,O1-N2-O4-C5 -178°; N2-O4-C5-C6 176°; O4-C5-C6-C7 116°; C6-C7-C8-Cl9 107°,4.99

OCC/C=C/CC1CC1

conformer,shape,ΔE (kJ/mol)
1,H10-O1-C2-C3 48°; O1-C2-C3-C4 -63°; C2-C3-C4-C5 106°; C4-C5-C6-C7 118°; C5-C6-C7-C8 -152°,0.00
2,H10-O1-C2-C3 47°; O1-C2-C3-C4 -63°; C2-C3-C4-C5 106°; C4-C5-C6-C7 121°; C5-C6-C7-C8 153°,0.29
3,H10-O1-C2-C3 -46°; O1-C2-C3-C4 63°; C2-C3-C4-C5 -110°; C4-C5-C6-C7 -6°; C5-C6-C7-C8 83°,1.28
4,H10-O1-C2-C3 49°; O1-C2-C3-C4 -63°; C2-C3-C4-C5 105°; C4-C5-C6-C7 -110°; C5-C6-C7-C8 41°,4.46
5,H10-O1-C2-C3 178°; O1-C2-C3-C4 176°; C2-C3-C4-C5 115°; C4-C5-C6-C7 119°; C5-C6-C7-C8 153°,6.99

SC/C=C/CS

conformer,shape,ΔE (kJ/mol)
1,H7-S1-C2-C3 -58°; S1-C2-C3-C4 115°; C3-C4-C5-S6 115°; C4-C5-S6-H14 -58°,0.00
2,H7-S1-C2-C3 58°; S1-C2-C3-C4 -119°; C3-C4-C5-S6 118°; C4-C5-S6-H14 -58°,0.54

SC/C=C\CS

conformer,shape,ΔE (kJ/mol)
1,H7-S1-C2-C3 56°; S1-C2-C3-C4 -112°; C3-C4-C5-S6 -111°; C4-C5-S6-H14 56°,0.00
2,H7-S1-C2-C3 57°; S1-C2-C3-C4 -114°; C3-C4-C5-S6 114°; C4-C5-S6-H14 -57°,0.43
3,H7-S1-C2-C3 -62°; S1-C2-C3-C4 107°; C3-C4-C5-S6 -89°; C4-C5-S6-H14 -175°,1.54
4,H7-S1-C2-C3 169°; S1-C2-C3-C4 94°; C3-C4-C5-S6 113°; C4-C5-S6-H14 -56°,2.89
5,H7-S1-C2-C3 -56°; S1-C2-C3-C4 -101°; C3-C4-C5-S6 -112°; C4-C5-S6-H14 55°,3.67

[N-]=[N+]=NC(=O)C/C=C/CC(F)(F)F

conformer,shape,ΔE (kJ/mol)
1,N2-N3-C4-O5 0°; N3-C4-C6-C7 -172°; C4-C6-C7-C8 128°; C7-C8-C9-C10 -118°; C8-C9-C10-F11 -58°,0.00
2,N2-N3-C4-O5 1°; N3-C4-C6-C7 -167°; C4-C6-C7-C8 132°; C7-C8-C9-C10 122°; C8-C9-C10-F11 177°,1.15
3,N2-N3-C4-O5 1°; N3-C4-C6-C7 88°; C4-C6-C7-C8 -114°; C7-C8-C9-C10 119°; C8-C9-C10-F11 59°,2.50
4,N2-N3-C4-O5 1°; N3-C4-C6-C7 100°; C4-C6-C7-C8 -120°; C7-C8-C9-C10 -120°; C8-C9-C10-F11 -58°,2.67